Enthalpies of homolysis of CS(=O)C1CCC1c1ccc([N+](=O)[O-])cc1 (calculated, isolated molecules, 298.15 K, some bonds left out, ±0.6 kcal/mol)

bond: radicals formed; enthalpy of homolysis (kcal/mol)
C-H: CS(=O)C1CCC1c1c[c]c([N+](=O)[O-])cc1 + [H]; 115.9
C-H: CS(=O)C1CCC1c1[c]cc([N+](=O)[O-])cc1 + [H]; 113.1
C-C: CS(=O)C1[CH]CC1 + O=[N+]([O-])c1cc[c]cc1; 105.6
C-H: [CH2]S(=O)C1CCC1c1ccc([N+](=O)[O-])cc1 + [H]; 101.7
C-H: CS(=O)C1C[CH]C1c1ccc([N+](=O)[O-])cc1 + [H]; 101.2
C-H: CS(=O)C1[CH]CC1c1ccc([N+](=O)[O-])cc1 + [H]; 100.6
C-H: CS(=O)[C]1CCC1c1ccc([N+](=O)[O-])cc1 + [H]; 100.3
C-H: CS(=O)C1CC[C]1c1ccc([N+](=O)[O-])cc1 + [H]; 86.2
C-S: C[S]=O + O=[N+]([O-])c1ccc(C2[CH]CC2)cc1; 57.6
C-S: [CH3] + O=[S]C1CCC1c1ccc([N+](=O)[O-])cc1; 55.2